Proton affinities, calculated (isolated molecules, 298.15 K, from a machine-learned potential, ±0.02 eV)

C#CCC=CC=CCO:

ion formed: atom | proton affinity (eV)
C#CCC=CC=CC[OH2+]: O | 8.373

CS(=O)CC(=O)OC(=O)COc1ccccc1:

CS(=[OH+])CC(=O)OC(=O)COc1ccccc1: O | 9.368
CS(=O)CC(=O)OC(=[OH+])COc1ccccc1: O | 8.786

CCc1nc(CO)c[nH]1:

CCc1[nH]cc(CO)[nH+]1: N | 10.184

C[Si](C)(C)C1(S(N)(=O)=O)CCOC1:

C[Si](C)(C)C1(S(N)(=O)=O)CC[OH+]C1: O | 8.992
C[Si](C)(C)C1(S(N)(=O)=[OH+])CCOC1: O | 8.948

CC(=O)Oc1cc(C(C)(C)C)[nH]n1:

CC(=O)Oc1cc(C(C)(C)C)[nH][nH+]1: N | 9.799
CC(=[OH+])Oc1cc(C(C)(C)C)[nH]n1: O | 9.315

C=Cc1nnc[nH]1:

C=Cc1[nH]cn[nH+]1: N | 9.661
C=Cc1n[nH+]c[nH]1: N | 9.616

O=P(O)(O)Oc1cccc(CCl)c1:

OP(O)(=[OH+])Oc1cccc(CCl)c1: O | 8.864
O=P(O)(O)[OH+]c1cccc(CCl)c1: O | 7.577
O=P(O)([OH2+])Oc1cccc(CCl)c1: O | 7.374